## Bond lengths and angles, computed (gas phase, atoms numbered as in the SMILES, hydrogens last)

### NNC(F)(F)c1cc(CN[C@@]2(Br)NCC[C@H]3[C@@H](S)[C@H](F)[C@@H]32)cnn1

| bond | length (Å) |
| --- | --- |
| N1-N2 | 1.419 |
| N2-C3 | 1.419 |
| C3-F4 | 1.340 |
| C3-F5 | 1.379 |
| C3-C6 | 1.513 |
| C6:C7 | 1.392 |
| C7:C8 | 1.377 |
| C8-C9 | 1.504 |
| C9-N10 | 1.456 |
| N10-C11 | 1.412 |
| C11-Br12 | 2.049 |
| C11-N13 | 1.446 |
| N13-C14 | 1.469 |
| C14-C15 | 1.542 |
| C15-C16 | 1.508 |
| C16-C17 | 1.552 |
| C17-S18 | 1.807 |
| C17-C19 | 1.556 |
| C19-F20 | 1.378 |
| C19-C21 | 1.544 |
| C8:C22 | 1.397 |
| C22:N23 | 1.330 |
| N23:N24 | 1.332 |
| N24:C6 | 1.327 |
| C21-C11 | 1.518 |
| C21-C16 | 1.528 |
| N1-H25 | 1.012 |
| N1-H26 | 1.011 |
| N2-H27 | 1.014 |
| C7-H28 | 1.078 |
| C9-H29 | 1.095 |
| C9-H30 | 1.090 |
| N10-H31 | 1.011 |
| N13-H32 | 1.014 |
| C14-H33 | 1.088 |
| C14-H34 | 1.090 |
| C15-H35 | 1.093 |
| C15-H36 | 1.091 |
| C16-H37 | 1.091 |
| C17-H38 | 1.086 |
| S18-H39 | 1.339 |
| C19-H40 | 1.088 |
| C21-H41 | 1.097 |
| C22-H42 | 1.083 |

| angle | value (degrees) |
| --- | --- |
| N1-N2-C3 | 110.9 |
| N2-C3-F4 | 107.0 |
| N2-C3-F5 | 111.4 |
| N2-C3-C6 | 112.5 |
| F4-C3-F5 | 105.9 |
| F4-C3-C6 | 111.8 |
| F5-C3-C6 | 108.0 |
| C3-C6-C7 | 120.4 |
| C3-C6-N24 | 115.3 |
| C7-C6-N24 | 124.2 |
| C6-C7-C8 | 116.9 |
| C7-C8-C9 | 122.5 |
| C7-C8-C22 | 116.3 |
| C9-C8-C22 | 121.3 |

### CC(=O)NC[C@@H](C)CS

| bond | length (Å) |
| --- | --- |
| C1-C2 | 1.508 |
| C2=O3 | 1.222 |
| C2-N4 | 1.356 |
| N4-C5 | 1.450 |
| C5-C6 | 1.526 |
| C6-C7 | 1.522 |
| C6-C8 | 1.529 |
| C8-S9 | 1.816 |
| C1-H10 | 1.088 |
| C1-H11 | 1.086 |
| C1-H12 | 1.089 |
| N4-H13 | 1.003 |
| C5-H14 | 1.091 |
| C5-H15 | 1.089 |
| C6-H16 | 1.097 |
| C7-H17 | 1.089 |
| C7-H18 | 1.090 |
| C7-H19 | 1.090 |
| C8-H20 | 1.090 |
| C8-H21 | 1.089 |
| S9-H22 | 1.341 |

| angle | value (degrees) |
| --- | --- |
| C1-C2-O3 | 121.6 |
| C1-C2-N4 | 115.6 |
| O3-C2-N4 | 122.8 |
| C2-N4-C5 | 123.4 |
| N4-C5-C6 | 113.7 |
| C5-C6-C7 | 109.8 |
| C5-C6-C8 | 112.4 |
| C7-C6-C8 | 112.3 |
| C6-C8-S9 | 115.7 |

### CCOC(=O)c1nc(S(=O)(=O)c2cnncn2)no1

| bond | length (Å) |
| --- | --- |
| C1-C2 | 1.505 |
| C2-O3 | 1.449 |
| O3-C4 | 1.322 |
| C4=O5 | 1.200 |
| C4-C6 | 1.495 |
| C6:N7 | 1.295 |
| N7:C8 | 1.367 |
| C8-S9 | 1.773 |
| S9=O10 | 1.425 |
| S9=O11 | 1.420 |
| S9-C12 | 1.786 |
| C12:C13 | 1.390 |
| C13:N14 | 1.332 |
| N14:N15 | 1.329 |
| N15:C16 | 1.332 |
| C16:N17 | 1.336 |
| C8:N18 | 1.304 |
| N18:O19 | 1.387 |
| O19:C6 | 1.337 |
| N17:C12 | 1.316 |
| C1-H20 | 1.087 |
| C1-H21 | 1.087 |
| C1-H22 | 1.088 |
| C2-H23 | 1.088 |
| C2-H24 | 1.088 |
| C13-H25 | 1.079 |
| C16-H26 | 1.080 |

| angle | value (degrees) |
| --- | --- |
| C1-C2-O3 | 106.9 |
| C2-O3-C4 | 114.7 |
| O3-C4-O5 | 127.2 |
| O3-C4-C6 | 110.4 |
| O5-C4-C6 | 122.4 |
| C4-C6-N7 | 129.0 |
| C4-C6-O19 | 116.8 |
| N7-C6-O19 | 114.2 |
| C6-N7-C8 | 100.7 |
| N7-C8-S9 | 121.6 |
| N7-C8-N18 | 116.0 |
| S9-C8-N18 | 122.4 |
| C8-S9-O10 | 107.8 |
| C8-S9-O11 | 108.3 |

### NNc1ccc2cccc(C(N)=O)c2c1

| bond | length (Å) |
| --- | --- |
| N1-N2 | 1.408 |
| N2-C3 | 1.392 |
| C3:C4 | 1.421 |
| C4:C5 | 1.363 |
| C5:C6 | 1.420 |
| C6:C7 | 1.412 |
| C7:C8 | 1.371 |
| C8:C9 | 1.406 |
| C9:C10 | 1.380 |
| C10-C11 | 1.497 |
| C11-N12 | 1.366 |
| C11=O13 | 1.218 |
| C10:C14 | 1.428 |
| C14:C15 | 1.418 |
| C15:C3 | 1.376 |
| C14:C6 | 1.421 |
| N1-H16 | 1.011 |
| N1-H17 | 1.016 |
| N2-H18 | 1.006 |
| C4-H19 | 1.083 |
| C5-H20 | 1.082 |
| C7-H21 | 1.082 |
| C8-H22 | 1.080 |
| C9-H23 | 1.081 |
| N12-H24 | 1.002 |
| N12-H25 | 1.004 |
| C15-H26 | 1.077 |

| angle | value (degrees) |
| --- | --- |
| N1-N2-C3 | 119.8 |
| N2-C3-C4 | 117.6 |
| N2-C3-C15 | 122.4 |
| C4-C3-C15 | 120.0 |
| C3-C4-C5 | 120.3 |
| C4-C5-C6 | 121.1 |
| C5-C6-C7 | 120.9 |
| C5-C6-C14 | 118.8 |
| C7-C6-C14 | 120.3 |
| C6-C7-C8 | 120.8 |
| C7-C8-C9 | 119.5 |
| C8-C9-C10 | 121.4 |
| C9-C10-C11 | 118.9 |
| C9-C10-C14 | 120.1 |

### COC(=O)[C@@H]1CCC[C@@H](S(=O)(=O)Nc2ccccc2)C1

| bond | length (Å) |
| --- | --- |
| C1-O2 | 1.433 |
| O2-C3 | 1.343 |
| C3=O4 | 1.205 |
| C3-C5 | 1.519 |
| C5-C6 | 1.527 |
| C6-C7 | 1.526 |
| C7-C8 | 1.527 |
| C8-C9 | 1.528 |
| C9-S10 | 1.781 |
| S10=O11 | 1.426 |
| S10=O12 | 1.428 |
| S10-N13 | 1.647 |
| N13-C14 | 1.413 |
| C14:C15 | 1.395 |
| C15:C16 | 1.388 |
| C16:C17 | 1.391 |
| C17:C18 | 1.390 |
| C18:C19 | 1.391 |
| C9-C20 | 1.524 |
| C20-C5 | 1.532 |
| C19:C14 | 1.395 |
| C1-H21 | 1.087 |
| C1-H22 | 1.087 |
| C1-H23 | 1.083 |
| C5-H24 | 1.094 |
| C6-H25 | 1.088 |
| C6-H26 | 1.093 |
| C7-H27 | 1.090 |
| C7-H28 | 1.092 |
| C8-H29 | 1.093 |
| C8-H30 | 1.089 |
| C9-H31 | 1.095 |
| N13-H32 | 1.009 |
| C15-H33 | 1.083 |
| C16-H34 | 1.081 |
| C17-H35 | 1.080 |
| C18-H36 | 1.081 |
| C19-H37 | 1.079 |
| C20-H38 | 1.089 |
| C20-H39 | 1.091 |

| angle | value (degrees) |
| --- | --- |
| C1-O2-C3 | 114.6 |
| O2-C3-O4 | 123.1 |
| O2-C3-C5 | 111.6 |
| O4-C3-C5 | 125.2 |
| C3-C5-C6 | 110.9 |
| C3-C5-C20 | 111.9 |
| C6-C5-C20 | 111.0 |
| C5-C6-C7 | 111.7 |
| C6-C7-C8 | 111.9 |
| C7-C8-C9 | 109.7 |
| C8-C9-S10 | 109.5 |
| C8-C9-C20 | 111.4 |
| S10-C9-C20 | 111.3 |
| C9-S10-O11 | 107.3 |

### COC(=O)[C@@H]1CCC[C@H](S(=O)(=O)Nc2ccccc2)C1

| bond | length (Å) |
| --- | --- |
| C1-O2 | 1.433 |
| O2-C3 | 1.342 |
| C3=O4 | 1.206 |
| C3-C5 | 1.508 |
| C5-C6 | 1.535 |
| C6-C7 | 1.524 |
| C7-C8 | 1.526 |
| C8-C9 | 1.525 |
| C9-S10 | 1.789 |
| S10=O11 | 1.428 |
| S10=O12 | 1.426 |
| S10-N13 | 1.646 |
| N13-C14 | 1.420 |
| C14:C15 | 1.393 |
| C15:C16 | 1.389 |
| C16:C17 | 1.391 |
| C17:C18 | 1.390 |
| C18:C19 | 1.390 |
| C9-C20 | 1.524 |
| C20-C5 | 1.525 |
| C19:C14 | 1.393 |
| C1-H21 | 1.087 |
| C1-H22 | 1.084 |
| C1-H23 | 1.087 |
| C5-H24 | 1.093 |
| C6-H25 | 1.090 |
| C6-H26 | 1.094 |
| C7-H27 | 1.090 |
| C7-H28 | 1.094 |
| C8-H29 | 1.093 |
| C8-H30 | 1.089 |
| C9-H31 | 1.096 |
| N13-H32 | 1.010 |
| C15-H33 | 1.079 |
| C16-H34 | 1.081 |
| C17-H35 | 1.080 |
| C18-H36 | 1.081 |
| C19-H37 | 1.083 |
| C20-H38 | 1.090 |
| C20-H39 | 1.092 |

| angle | value (degrees) |
| --- | --- |
| C1-O2-C3 | 114.5 |
| O2-C3-O4 | 123.4 |
| O2-C3-C5 | 111.4 |
| O4-C3-C5 | 125.2 |
| C3-C5-C6 | 109.2 |
| C3-C5-C20 | 110.2 |
| C6-C5-C20 | 110.9 |
| C5-C6-C7 | 110.8 |
| C6-C7-C8 | 111.3 |
| C7-C8-C9 | 109.2 |
| C8-C9-S10 | 113.4 |
| C8-C9-C20 | 112.0 |
| S10-C9-C20 | 110.7 |
| C9-S10-O11 | 107.1 |